**Computed isomers (isolated molecules, 298.15 K)**

**C10H18 (±0.2 kcal/mol)**

isomer	ΔH relative to the lowest isomer listed (kcal/mol)
C=CC[C@@H]1CC[C@H]1C(C)C	0.0
C=CC[C@@H]1CC[C@@H]1C(C)C	1.5

**C11H11FO2 (±0.2 kcal/mol)**

isomer	ΔH relative to the lowest isomer listed (kcal/mol)
C/C=C/C(=O)OCc1ccc(F)cc1	0.0
C/C=C\C(=O)OCc1ccc(F)cc1	1.9

**C20H29N3O (±0.3 kcal/mol)**

isomer	ΔH relative to the lowest isomer listed (kcal/mol)
C[C@@H]1CCCC[C@@H](Cc2ccccc2)[C@@H](CNc2ncc[nH]2)[C@@H]1O	0.0
C[C@@H]1CCCC[C@@H](Cc2ccccc2)[C@@H](CNc2ncc[nH]2)[C@H]1O	0.7
C[C@@H]1CCCC[C@H](Cc2ccccc2)[C@@H](CNc2ncc[nH]2)[C@@H]1O	3.1
C[C@@H]1CCCC[C@@H](Cc2ccccc2)[C@H](CNc2ncc[nH]2)[C@H]1O	4.9

**C5H6F3NO3 (±0.2 kcal/mol)**

isomer	ΔH relative to the lowest isomer listed (kcal/mol)
NC(=O)CO/C=C\OC(F)(F)F	0.0
NC(=O)CO/C=C/OC(F)(F)F	0.1

**C7H7NO2S (±0.5 kcal/mol)**

isomer	ΔH relative to the lowest isomer listed (kcal/mol)
CSc1ccc(C(=O)O)nc1	0.0
CC(=O)Oc1cccc(S)n1	4.4
COC(=O)c1ccncc1S	12.1
O=C(O)C/N=C/c1cccs1	13.9
CSc1ccc([N+](=O)[O-])cc1	72.2

**C5H8F3N (±0.4 kcal/mol)**

isomer	ΔH relative to the lowest isomer listed (kcal/mol)
CCC(=N)CC(F)(F)F	0.0
CCCC(=N)C(F)(F)F	4.1
CC/C=N/CC(F)(F)F	6.4
C=CC[C@@H](N)C(F)(F)F	7.8
NC/C=C/CC(F)(F)F	8.6
N[C@@H]1CC[C@H]1C(F)(F)F	9.2
NCC/C=C/C(F)(F)F	10.4
CN(C)/C=C/C(F)(F)F	14.4
C=CN(C)CC(F)(F)F	16.3
CC[C@@H]1N[C@H]1C(F)(F)F	17.8
CC[N@@]1C[C@@H]1C(F)(F)F	23.6
CN(/C=C\F)CC(F)F	33.7

**C8H14ClNO (±0.2 kcal/mol)**

isomer	ΔH relative to the lowest isomer listed (kcal/mol)
C=C[C@@H]1CCO[C@]1(Cl)N(C)C	0.0
C=C[C@@H]1CCO[C@@]1(Cl)N(C)C	0.8

**C11H17N3O2S2 (±0.3 kcal/mol)**

isomer	ΔH relative to the lowest isomer listed (kcal/mol)
O=C(NCSc1ncsn1)[C@@H]1CCC[C@H](O)CC1	0.0
O=C(NCSc1ncsn1)[C@@H]1CCC[C@@H](O)CC1	0.7